Reaction energies, computed (gas phase, 298.15 K, ±0.5 kcal/mol)

{"reaction": "COCC1CN1 + C -> CC1CN1 + COC", "heat_of_reaction_kcal_per_mol": 5.0, "delta_g_kcal_per_mol": 3.5}
{"reaction": "COCC1CN1 + ClCl -> COCC1NC1Cl + Cl", "heat_of_reaction_kcal_per_mol": -30.2, "delta_g_kcal_per_mol": -29.8}
{"reaction": "COCC1CN1 + ClCl -> COC(Cl)C1CN1 + Cl", "heat_of_reaction_kcal_per_mol": -34.4, "delta_g_kcal_per_mol": -33.9}